## Reaction enthalpies from bond strengths, calculated (gas phase, 298.15 K, bond dissociation enthalpies in kcal/mol, from a machine-learned potential, ±0.5 kcal/mol)

C=C(C)C=C=O + ammonia, N → C=C(C)N + ketene, C=C=O
Broken: C-C in C=C(C)C=C=O 105.1, N-H in ammonia, N 107.2
Formed: C-N in C=C(C)N 101.0, C-H in ketene, C=C=O 106.0
ΔH = 212.3 - 207.0 = 5.3 kcal/mol

CCC=CCN + hydrogen peroxide, OO → methanol, CO + NCC=CCO
Broken: C-C in CCC=CCN 75.0, O-O in hydrogen peroxide, OO 50.1
Formed: C-O in methanol, CO 91.8, C-O in NCC=CCO 79.4
ΔH = 125.1 - 171.2 = -46.1 kcal/mol

CC(=O)OC(O)CCCl + hydrogen bromide, Br → CC(=O)OC(O)CCBr + hydrogen chloride, Cl
Broken: C-Cl in CC(=O)OC(O)CCCl 85.1, Br-H in hydrogen bromide, Br 87.2
Formed: C-Br in CC(=O)OC(O)CCBr 71.4, Cl-H in hydrogen chloride, Cl 103.0
ΔH = 172.3 - 174.4 = -2.1 kcal/mol